# Tautomers, computed (isolated molecules, 298.15 K, machine-learned potential, ±0.018 eV)

tautomer A,tautomer B,ΔH (A to B) (eV),ΔG (A to B) (eV)
C=CCC1CCOC1=O,C=CCC1=C(O)OCC1,1.045,1.004